## Enthalpies of homolysis of CN(C)C1C=CC(Oc2ccccc2)C=C1 (computed, gas phase, 298.15 K, ±3 kJ/mol)

bond	radicals formed	enthalpy of homolysis (kJ/mol)
C-O	CN(C)C1C=C[CH]C=C1 + phenoxy radical, [O]c1ccccc1	176
C-N	C[N]C + [CH]1C=CC(Oc2ccccc2)C=C1	229
C-H	CN(C)[C]1C=CC(Oc2ccccc2)C=C1 + hydrogen atom, [H]	296
C-H	CN(C)C1C=C[C](Oc2ccccc2)C=C1 + hydrogen atom, [H]	306
C-N	methyl radical, [CH3] + C[N]C1C=CC(Oc2ccccc2)C=C1	334
C-H	[CH2]N(C)C1C=CC(Oc2ccccc2)C=C1 + hydrogen atom, [H]	382
C-O	CN(C)C1C=CC([O])C=C1 + phenyl radical, [c]1ccccc1	424
C-H	CN(C)C1[C]=CC(Oc2ccccc2)C=C1 + hydrogen atom, [H]	456
C-H	CN(C)C1C=[C]C(Oc2ccccc2)C=C1 + hydrogen atom, [H]	459
C-H	CN(C)C1C=CC(Oc2[c]cccc2)C=C1 + hydrogen atom, [H]	468
C-H	CN(C)C1C=CC(Oc2c[c]ccc2)C=C1 + hydrogen atom, [H]	470
C-H	CN(C)C1C=CC(Oc2cc[c]cc2)C=C1 + hydrogen atom, [H]	475